Isomers (calculated, isolated molecules, 298.15 K)

**C11H22NO2PS3 (±0.3 kcal/mol)**

isomer: ΔH relative to the lowest isomer listed (kcal/mol)
CP(C)[C@H]1C[C@H](SCS(N)(=O)=O)C[C@@H]2SCC[C@H]12: 0.0
CP(C)[C@H]1C[C@@H](SCS(N)(=O)=O)C[C@H]2SCC[C@H]21: 0.6
CP(C)[C@H]1C[C@H](SCS(N)(=O)=O)C[C@@H]2SCC[C@@H]12: 0.9
CP(C)[C@H]1C[C@H](SCS(N)(=O)=O)C[C@H]2SCC[C@@H]21: 1.0

**C7H11ClFNS (±0.2 kcal/mol)**

C=C(Cl)N1CC[C@H](F)[C@H]1SC: 0.0
C=C(Cl)N1CC[C@H](F)[C@@H]1SC: 1.9

**C8H15BrOSi (±0.5 kcal/mol)**

C[Si](C)(C)[C@H]1CC[C@@H](Br)C1=O: 0.0
C=C(Br)CO/C=C/[Si](C)(C)C: 38.1
C=C(CO/C=C\Br)[Si](C)(C)C: 42.6